Bonds broken and formed (calculated, gas phase, 298.15 K, bond dissociation enthalpies in kJ/mol, ±2 kJ/mol)

CC(=O)CCC(=O)CCF + methane (C) → acetone (CC(C)=O) + CCC(=O)CCF
Broken: C-C in CC(=O)CCC(=O)CCF 359.3, C-H in methane (C) 438.0
Formed: C-C in acetone (CC(C)=O) 352.2, C-H in CCC(=O)CCF 425.8
ΔH = 797.3 - 778.0 = 19.3 kJ/mol